**Geometry of ClCBC1CC1, C4H8BCl, calculated (gas phase, Å, at the energy minimum)**

14
ClCBC1CC1
Cl 1.1094 2.7029 -1.0339
C -0.3443 2.2495 -0.0906
B -0.4960 0.7272 0.2433
C 0.4448 -0.3778 -0.1955
C -0.2022 -1.7342 -0.5240
C 0.5828 -1.6037 0.7157
H -1.2103 2.5936 -0.6580
H -0.3259 2.8404 0.8258
H -1.4613 0.4380 0.8924
H 1.3244 -0.1443 -0.7782
H -1.2764 -1.7979 -0.4467
H 0.2329 -2.2656 -1.3557
H 1.5655 -2.0475 0.7480
H 0.0565 -1.5807 1.6574

Rotational constants (GHz): 7.109, 1.271, 1.183